## Calculated geometry (gas phase, Å, at the energy minimum)

30
C12H16O2
C -2.176 0.244 -0.971
C -2.191 -1.489 0.689
C 0.587 0.435 0.761
H 2.667 2.704 -0.533
C 2.507 1.843 -1.184
C -1.470 -0.648 -0.160
H 4.097 -0.231 -1.901
H 3.153 1.943 -2.054
H 1.472 1.890 -1.527
H 0.279 1.418 0.390
C 2.791 0.559 -0.460
C -3.582 -1.439 0.730
H -1.657 -2.195 1.312
O 2.520 -0.805 1.488
H -0.824 0.142 2.077
H -4.094 0.985 -1.576
H 0.413 -0.480 -1.166
C -4.272 -0.547 -0.082
C 2.112 0.398 0.871
H 3.794 -1.287 -0.404
H 2.397 1.252 1.502
H -4.124 -2.101 1.391
H 1.963 -0.897 2.267
C 3.605 -0.376 -0.949
H 0.417 -1.615 0.179
O 0.129 0.270 2.099
H -1.631 0.897 -1.641
C -3.564 0.294 -0.936
H -5.351 -0.510 -0.055
C 0.033 -0.652 -0.158
SMILES: C=C(C)[C@H](O)[C@H](O)Cc1ccccc1

32
C10H20O2
C 1.570 -0.236 -1.976
C -0.845 -0.944 3.705
H 0.911 -0.217 2.067
H 2.072 -0.644 -1.099
H -0.400 2.509 -2.691
H -0.288 0.943 -3.526
H -0.932 -3.449 2.978
C 1.712 2.049 -0.958
H -2.129 -3.100 1.722
H 1.086 2.036 -3.505
O -1.465 0.054 -1.418
H 0.910 -0.998 -2.391
C 0.254 1.661 -2.909
H -0.422 -3.054 1.332
C 0.789 1.026 -1.621
H 1.165 2.963 -0.718
C -1.374 -0.400 1.347
H -2.210 -0.734 0.734
H -0.635 -1.642 4.505
H -0.778 1.648 -0.282
C -1.148 -2.826 2.114
C -0.413 0.702 -0.703
H -1.759 0.641 -2.115
O 0.963 0.206 1.203
H 2.150 1.663 -0.044
H -1.610 0.587 1.749
C -1.121 -1.368 2.467
C -0.142 -0.261 0.449
H 2.514 2.314 -1.649
H 0.091 -1.236 0.006
H 2.331 -0.005 -2.723
H -0.848 0.110 3.949
SMILES: C=C(C)C[C@H](O)[C@H](O)C(C)(C)C

32
C10H20O2
H -1.770 1.356 0.812
C 1.027 0.031 -1.838
C -0.995 0.864 1.405
H -0.327 1.632 1.796
H 1.655 -1.814 -0.864
H 1.991 0.852 0.680
H -1.537 -0.466 4.564
H 0.917 1.818 -3.068
H 2.407 -1.508 -2.436
H -3.615 -0.151 1.792
H -0.266 0.755 4.000
O 1.616 1.480 0.052
C 1.650 1.061 -2.781
H 2.004 0.572 -3.690
H -0.973 0.120 -2.693
C -0.188 -0.042 0.472
O 0.794 -0.766 1.208
C 0.553 0.790 -0.581
H -0.863 -0.745 -0.022
H 0.441 -0.913 2.093
H 2.489 1.564 -2.305
H -2.551 -1.488 1.397
H -0.143 1.560 -0.929
C -1.108 0.119 3.762
C 2.063 -1.041 -1.512
H 0.131 -0.977 -3.521
H 2.931 -0.606 -1.017
H -3.166 -1.317 3.044
C -0.171 -0.606 -2.541
C -1.620 0.086 2.527
H -0.575 -1.451 -1.983
C -2.803 -0.769 2.178
SMILES: C=C(C)C[C@H](O)[C@@H](O)C(C)(C)C

25
C8H14O3
H -0.030 2.928 3.013
H 1.683 -0.155 -1.581
C 0.768 -0.695 -1.310
C -0.015 1.359 -0.085
H -2.187 2.012 2.563
C 1.103 -2.163 -1.193
H 0.912 1.855 -0.377
H 1.977 -2.399 -0.600
H 1.116 0.163 1.721
H -0.754 1.522 -0.870
O 1.268 -0.419 0.968
H 1.338 2.775 1.776
H -0.035 -1.095 -3.000
H -0.942 -2.875 -1.571
O 1.006 -2.880 -2.430
C 0.076 -3.182 -1.373
C 0.262 -0.139 0.009
O -0.237 -0.488 -2.279
H -2.138 0.549 1.573
H -0.662 -0.672 0.262
C -1.934 1.621 1.580
C 0.314 2.563 2.054
C -0.504 1.901 1.229
H 0.212 -4.156 -0.923
H -2.599 2.073 0.843
SMILES: C=C(C)C[C@H](O)[C@H](O)[C@H]1CO1